Conformers, computed (isolated molecules, atoms numbered as in the SMILES, hydrogens last, ±0.4 kJ/mol)

OC[C@@]1(/N=C/N2CCCC2)CCCCO1

conformer: shape, energy above the lowest (kJ/mol)
1: H16-O1-C2-C3 -50°; O1-C2-C3-N4 179°; C2-C3-N4-C5 -86°; N4-C5-N6-C7 3°; C2 on C3 equatorial; N4 on C3 axial, 0.0
2: H16-O1-C2-C3 -50°; O1-C2-C3-N4 179°; C2-C3-N4-C5 -85°; N4-C5-N6-C7 -1°; C2 on C3 equatorial; N4 on C3 axial, 0.1
3: H16-O1-C2-C3 42°; O1-C2-C3-N4 -54°; C2-C3-N4-C5 -90°; N4-C5-N6-C7 175°; C2 on C3 equatorial; N4 on C3 axial; hydrogen bond O1-H···N4 2.23 Å, 3.4
4: H16-O1-C2-C3 42°; O1-C2-C3-N4 -52°; C2-C3-N4-C5 -131°; N4-C5-N6-C7 2°; C2 on C3 axial; N4 on C3 equatorial; hydrogen bond O1-H···N4 2.12 Å, 4.5
5: H16-O1-C2-C3 -48°; O1-C2-C3-N4 60°; C2-C3-N4-C5 -123°; N4-C5-N6-C7 172°; C2 on C3 axial; N4 on C3 equatorial, 11.0

OC[C@@]1(/N=C\N2CCCC2)CCCCO1

1: H16-O1-C2-C3 -46°; O1-C2-C3-N4 55°; C2-C3-N4-C5 -158°; N4-C5-N6-C7 -4°; C2 on C3 axial; N4 on C3 equatorial; hydrogen bond O1-H···N4 2.18 Å, 0.0
2: H16-O1-C2-C3 39°; O1-C2-C3-N4 -49°; C2-C3-N4-C5 -107°; N4-C5-N6-C7 37°; hydrogen bond O1-H···N4 2.18 Å, 3.7
3: H16-O1-C2-C3 -177°; O1-C2-C3-N4 -175°; C2-C3-N4-C5 -145°; N4-C5-N6-C7 -21°; C2 on C3 axial; N4 on C3 equatorial, 15.7
4: H16-O1-C2-C3 -87°; O1-C2-C3-N4 177°; C2-C3-N4-C5 -143°; N4-C5-N6-C7 177°; C2 on C3 axial; N4 on C3 equatorial, 17.8
5: H16-O1-C2-C3 -55°; O1-C2-C3-N4 174°; C2-C3-N4-C5 52°; N4-C5-N6-C7 -176°, 19.6

CP(C)CC(=O)/C=C(\O)P(C)C

1: C1-P2-C4-C5 55°; P2-C4-C5-O6 -84°; C4-C5-C7-C8 -178°; C7-C8-O9-H22 0°; C7-C8-P10-C11 -26°; hydrogen bond O9-H···O6 1.63 Å, 0.0
2: C1-P2-C4-C5 -53°; P2-C4-C5-O6 85°; C4-C5-C7-C8 177°; C7-C8-O9-H22 0°; C7-C8-P10-C11 128°; hydrogen bond O9-H···O6 1.65 Å, 1.1
3: C1-P2-C4-C5 -58°; P2-C4-C5-O6 83°; C4-C5-C7-C8 177°; C7-C8-O9-H22 0°; C7-C8-P10-C11 127°; hydrogen bond O9-H···O6 1.66 Å, 1.1
4: C1-P2-C4-C5 -172°; P2-C4-C5-O6 101°; C4-C5-C7-C8 178°; C7-C8-O9-H22 0°; C7-C8-P10-C11 128°; hydrogen bond O9-H···O6 1.66 Å, 3.7
5: C1-P2-C4-C5 -72°; P2-C4-C5-O6 98°; C4-C5-C7-C8 176°; C7-C8-O9-H22 0°; C7-C8-P10-C11 -142°; hydrogen bond O9-H···O6 1.66 Å, 3.9

c1cnc2nc(SC3CCCCC3)ccc2c1

1: N5-C6-S7-C8 2°; C6-S7-C8-C9 -159°; S7 on C8 equatorial, 0.0
2: N5-C6-S7-C8 0°; C6-S7-C8-C9 65°; S7 on C8 equatorial, 7.4

C[S@@](=O)C1=C[C@@H]1c1ccc(C#N)cc1

1: C1-S2-C4-C5 -132°; C5-C6-C7-C8 148°, 0.0
2: C1-S2-C4-C5 127°; C5-C6-C7-C8 163°, 1.8

C[S@@](=O)C1=C[C@H]1c1ccc(C#N)cc1

1: C1-S2-C4-C5 -129°; C5-C6-C7-C8 -162°, 0.0
2: C1-S2-C4-C5 149°; C5-C6-C7-C8 -120°, 3.1
3: C1-S2-C4-C5 31°; C5-C6-C7-C8 -152°, 7.7